**Computed bonds broken and formed (isolated molecules, 298.15 K, bond dissociation enthalpies in kcal/mol, ±0.5 kcal/mol)**

CP(C)N1CC1c1cccs1 + Cl -> CP(C)N1CC1Cl + c1ccsc1: ΔH 10.6 kcal/mol
  broken: C-C in CP(C)N1CC1c1cccs1 113.2, Cl-H in Cl 103.0
  formed: C-Cl in CP(C)N1CC1Cl 87.7, C-H in c1ccsc1 117.9

CS(=O)(=O)N1CC1N + CCl -> CC1CN1S(C)(=O)=O + NCl: ΔH 21.0 kcal/mol
  broken: C-N in CS(=O)(=O)N1CC1N 97.6, C-Cl in CCl 83.6
  formed: C-C in CC1CN1S(C)(=O)=O 98.9, N-Cl in NCl 61.3

CS(=O)N1CC1c1ccc(N)cc1 + ClCl -> CS(=O)N1CC1Cl + Nc1ccc(Cl)cc1: ΔH -16.3 kcal/mol
  broken: C-C in CS(=O)N1CC1c1ccc(N)cc1 112.6, Cl-Cl in ClCl 57.8
  formed: C-Cl in CS(=O)N1CC1Cl 89.1, C-Cl in Nc1ccc(Cl)cc1 97.6